Bond strengths (calculated, isolated molecules, 298.15 K, ±0.4 kcal/mol)

CC(N)(O)C(F)(F)F:

bond: radicals formed, bond dissociation enthalpy (kcal/mol)
C-C: [CH3] (methyl radical) + N[C](O)C(F)(F)F, 86.6
C-N: C[C](O)C(F)(F)F + [NH2] (amino radical), 87.7
C-O: C[C](N)C(F)(F)F + [OH] (hydroxyl radical), 92.1
C-C: C[C](N)O + F[C](F)F, 94.2
C-F: CC(N)(O)[C](F)F + [F] (fluorine atom), 127.3
C-H: [CH2]C(N)(O)C(F)(F)F + [H] (hydrogen atom), 103.9
N-H: CC([NH])(O)C(F)(F)F + [H] (hydrogen atom), 103.6
O-H: CC(N)([O])C(F)(F)F + [H] (hydrogen atom), 106.7

CC(N)(O)C(F)F:

C-C: [CH3] (methyl radical) + N[C](O)C(F)F, 87.5
C-N: C[C](O)C(F)F + [NH2] (amino radical), 88.1
C-O: C[C](N)C(F)F + [OH] (hydroxyl radical), 93.5
C-C: C[C](N)O + F[CH]F, 91.0
C-F: CC(N)(O)[CH]F + [F] (fluorine atom), 122.3
C-H: [CH2]C(N)(O)C(F)F + [H] (hydrogen atom), 104.0
N-H: CC([NH])(O)C(F)F + [H] (hydrogen atom), 103.6
O-H: CC(N)([O])C(F)F + [H] (hydrogen atom), 107.7
C-H: CC(N)(O)[C](F)F + [H] (hydrogen atom), 103.2

CC(N)(O)C1CC1:

C-C: [CH3] (methyl radical) + N[C](O)C1CC1, 85.3
C-N: C[C](O)C1CC1 + [NH2] (amino radical), 87.3
C-O: C[C](N)C1CC1 + [OH] (hydroxyl radical), 94.1
C-C: C[C](N)O + [CH]1CC1, 95.1
C-H: [CH2]C(N)(O)C1CC1 + [H] (hydrogen atom), 102.7
N-H: CC([NH])(O)C1CC1 + [H] (hydrogen atom), 101.8
O-H: CC(N)([O])C1CC1 + [H] (hydrogen atom), 104.1
C-H: CC(N)(O)[C]1CC1 + [H] (hydrogen atom), 107.8
C-H: CC(N)(O)C1[CH]C1 + [H] (hydrogen atom), 108.7

CC(N)(O)C1CO1:

C-C: [CH3] (methyl radical) + N[C](O)C1CO1, 86.6
C-N: C[C](O)C1CO1 + [NH2] (amino radical), 86.6
C-O: C[C](N)C1CO1 + [OH] (hydroxyl radical), 93.6
C-C: C[C](N)O + [CH]1CO1, 94.4
C-H: [CH2]C(N)(O)C1CO1 + [H] (hydrogen atom), 103.4
N-H: CC([NH])(O)C1CO1 + [H] (hydrogen atom), 103.5
O-H: CC(N)([O])C1CO1 + [H] (hydrogen atom), 107.3
C-H: CC(N)(O)[C]1CO1 + [H] (hydrogen atom), 105.2
C-H: CC(N)(O)C1[CH]O1 + [H] (hydrogen atom), 104.9